Conformers (computed, gas phase, atoms numbered as in the SMILES, hydrogens last, from a machine-learned potential, ±0.004 eV)

CCc1c[nH]cc1Oc1cc(/C=N/O)ccc1[N+](=O)[O-]

| conformer | shape | relative energy (eV) |
| --- | --- | --- |
| 1 | C1-C2-C3-C4 112°; C6-C7-O8-C9 111°; C7-O8-C9-C10 -14°; C10-C11-C12-N13 -180°; C12-N13-O14-H31 180° | 0.000 |
| 2 | C1-C2-C3-C4 113°; C6-C7-O8-C9 109°; C7-O8-C9-C10 -13°; C10-C11-C12-N13 1°; C12-N13-O14-H31 -180° | 0.000 |
| 3 | C1-C2-C3-C4 113°; C6-C7-O8-C9 110°; C7-O8-C9-C10 -15°; C10-C11-C12-N13 0°; C12-N13-O14-H31 -180° | 0.018 |
| 4 | C1-C2-C3-C4 7°; C6-C7-O8-C9 109°; C7-O8-C9-C10 -11°; C10-C11-C12-N13 -180°; C12-N13-O14-H31 -180° | 0.028 |
| 5 | C1-C2-C3-C4 111°; C6-C7-O8-C9 132°; C7-O8-C9-C10 135°; C10-C11-C12-N13 0°; C12-N13-O14-H31 -180° | 0.084 |

CCc1c[nH]cc1Oc1cc(/C=N\O)ccc1[N+](=O)[O-]

| conformer | shape | relative energy (eV) |
| --- | --- | --- |
| 1 | C1-C2-C3-C4 115°; C6-C7-O8-C9 111°; C7-O8-C9-C10 -10°; C10-C11-C12-N13 13°; C12-N13-O14-H31 178° | 0.000 |
| 2 | C1-C2-C3-C4 -114°; C6-C7-O8-C9 -112°; C7-O8-C9-C10 14°; C10-C11-C12-N13 -178°; C12-N13-O14-H31 180° | 0.007 |
| 3 | C1-C2-C3-C4 113°; C6-C7-O8-C9 108°; C7-O8-C9-C10 -12°; C10-C11-C12-N13 -177°; C12-N13-O14-H31 180° | 0.007 |
| 4 | C1-C2-C3-C4 77°; C6-C7-O8-C9 -104°; C7-O8-C9-C10 9°; C10-C11-C12-N13 -5°; C12-N13-O14-H31 -179° | 0.038 |
| 5 | C1-C2-C3-C4 86°; C6-C7-O8-C9 -98°; C7-O8-C9-C10 8°; C10-C11-C12-N13 -7°; C12-N13-O14-H31 -179° | 0.040 |

CC(C)[C@@]1(Nc2ccnnn2)c2[nH]cnc2C[C@@H]1OB(O)O

| conformer | shape | relative energy (eV) |
| --- | --- | --- |
| 1 | C1-C2-C4-N5 63°; C2-C4-N5-C6 71°; C4-N5-C6-C7 -180°; C17-C18-O19-B20 78°; C18-O19-B20-O21 177°; hydrogen bond N5-H···O19 2.04 Å | 0.000 |
| 2 | C1-C2-C4-N5 -66°; C2-C4-N5-C6 92°; C4-N5-C6-C7 170°; C17-C18-O19-B20 89°; C18-O19-B20-O21 1°; hydrogen bond N5-H···O19 1.99 Å | 0.048 |
| 3 | C1-C2-C4-N5 -172°; C2-C4-N5-C6 91°; C4-N5-C6-C7 173°; C17-C18-O19-B20 83°; C18-O19-B20-O21 0°; hydrogen bond N5-H···O19 1.99 Å | 0.069 |
| 4 | C1-C2-C4-N5 -175°; C2-C4-N5-C6 -51°; C4-N5-C6-C7 -17°; C17-C18-O19-B20 -58°; C18-O19-B20-O21 -169° | 0.209 |
| 5 | C1-C2-C4-N5 -172°; C2-C4-N5-C6 70°; C4-N5-C6-C7 -2°; C17-C18-O19-B20 81°; C18-O19-B20-O21 -2°; hydrogen bond N5-H···O19 2.06 Å | 0.301 |

CC(C)[C@@]1(Nc2ccnnn2)c2[nH]cnc2C[C@H]1OB(O)O

| conformer | shape | relative energy (eV) |
| --- | --- | --- |
| 1 | C1-C2-C4-N5 176°; C2-C4-N5-C6 90°; C4-N5-C6-C7 180°; C17-C18-O19-B20 -153°; C18-O19-B20-O21 -5°; hydrogen bond N5-H···O21 2.04 Å; hydrogen bond N13-H···N11 2.15 Å | 0.000 |
| 2 | C1-C2-C4-N5 -172°; C2-C4-N5-C6 -66°; C4-N5-C6-C7 -170°; C17-C18-O19-B20 -126°; C18-O19-B20-O21 -172° | 0.246 |